Calculated bond strengths (gas phase, 298.15 K, ±2 kJ/mol)

CN(C)c1cccc(C(N)=O)n1:

| bond | radicals formed | bond dissociation enthalpy (kJ/mol) |
| --- | --- | --- |
| C-N | [CH3] (methyl radical) + C[N]c1cccc(C(N)=O)n1 | 310.4 |
| C-H | [CH2]N(C)c1cccc(C(N)=O)n1 + [H] (hydrogen atom) | 380.3 |
| C-N | C[N]C + NC(=O)c1ccc[c]n1 | 404.1 |
| C-C | CN(C)c1ccc[c]n1 + N[C]=O | 414.6 |
| C-N | CN(C)c1cccc([C]=O)n1 + [NH2] (amino radical) | 434.3 |
| C-H | CN(C)c1[c]ccc(C(N)=O)n1 + [H] (hydrogen atom) | 467.4 |
| C-H | CN(C)c1c[c]cc(C(N)=O)n1 + [H] (hydrogen atom) | 468.6 |
| N-H | CN(C)c1cccc(C([NH])=O)n1 + [H] (hydrogen atom) | 483.5 |
| C-H | CN(C)c1cc[c]c(C(N)=O)n1 + [H] (hydrogen atom) | 488.3 |

COC(CC(C)C)=NCc1ccco1:

| bond | radicals formed | bond dissociation enthalpy (kJ/mol) |
| --- | --- | --- |
| C-N | COC(=[N])CC(C)C + [CH2]c1ccco1 | 268.2 |
| C-O | [CH3] (methyl radical) + CC(C)CC([O])=NCc1ccco1 | 306.1 |
| C-H | COC(CC(C)C)=N[CH]c1ccco1 + [H] (hydrogen atom) | 321.8 |
| C-C | [CH2]C(=NCc1ccco1)OC + C[CH]C (isopropyl radical) | 344.4 |
| C-C | C[CH]CC(=NCc1ccco1)OC + [CH3] (methyl radical) | 374.1 |
| C-H | COC([CH]C(C)C)=NCc1ccco1 + [H] (hydrogen atom) | 395.4 |
| C-C | CO[C]=NCc1ccco1 + [CH2]C(C)C | 400.0 |
| C-H | COC(C[C](C)C)=NCc1ccco1 + [H] (hydrogen atom) | 405.2 |
| C-O | C[O] (methoxy radical) + CC(C)C[C]=NCc1ccco1 | 405.4 |
| C-H | [CH2]OC(CC(C)C)=NCc1ccco1 + [H] (hydrogen atom) | 416.7 |
| C-C | [CH2]N=C(CC(C)C)OC + [c]1ccco1 | 422.9 |
| C-H | [CH2]C(C)CC(=NCc1ccco1)OC + [H] (hydrogen atom) | 427.3 |
| C-H | COC(CC(C)C)=NCc1c[c]co1 + [H] (hydrogen atom) | 500.6 |
| C-H | COC(CC(C)C)=NCc1cc[c]o1 + [H] (hydrogen atom) | 500.9 |
| C-H | COC(CC(C)C)=NCc1[c]cco1 + [H] (hydrogen atom) | 503.6 |

NC(=O)c1cccc(C=COc2ccccc2)c1:

| bond | radicals formed | bond dissociation enthalpy (kJ/mol) |
| --- | --- | --- |
| C-O | NC(=O)c1cccc(C=C[O])c1 + [c]1ccccc1 (phenyl radical) | 298.9 |
| C-O | [CH]=Cc1cccc(C(N)=O)c1 + [O]c1ccccc1 (phenoxy radical) | 336.2 |
| C-N | [NH2] (amino radical) + O=[C]c1cccc(C=COc2ccccc2)c1 | 411.5 |
| C-C | N[C]=O + [c]1cccc(C=COc2ccccc2)c1 | 422.8 |
| C-H | NC(=O)c1cccc([C]=COc2ccccc2)c1 + [H] (hydrogen atom) | 451.9 |
| C-H | NC(=O)c1cccc(C=[C]Oc2ccccc2)c1 + [H] (hydrogen atom) | 454.4 |
| C-H | NC(=O)c1[c]c(C=COc2ccccc2)ccc1 + [H] (hydrogen atom) | 460.4 |
| N-H | [NH]C(=O)c1cccc(C=COc2ccccc2)c1 + [H] (hydrogen atom) | 464.0 |
| C-H | NC(=O)c1[c]ccc(C=COc2ccccc2)c1 + [H] (hydrogen atom) | 469.3 |
| C-H | NC(=O)c1c[c]cc(C=COc2ccccc2)c1 + [H] (hydrogen atom) | 471.8 |
| C-H | NC(=O)c1cccc(C=COc2c[c]ccc2)c1 + [H] (hydrogen atom) | 472.3 |
| C-H | NC(=O)c1cc[c]c(C=COc2ccccc2)c1 + [H] (hydrogen atom) | 472.5 |
| C-H | NC(=O)c1cccc(C=COc2[c]cccc2)c1 + [H] (hydrogen atom) | 474.0 |
| C-H | NC(=O)c1cccc(C=COc2cc[c]cc2)c1 + [H] (hydrogen atom) | 475.7 |
| C-C | NC(=O)c1c[c]ccc1 + [CH]=COc1ccccc1 | 503.8 |

Oc1ccc2cc(Br)oc2c1:

| bond | radicals formed | bond dissociation enthalpy (kJ/mol) |
| --- | --- | --- |
| O-H | [O]c1ccc2cc(Br)oc2c1 + [H] (hydrogen atom) | 351.3 |
| C-Br | Oc1ccc2c[c]oc2c1 + [Br] (bromine atom) | 360.7 |
| C-O | [OH] (hydroxyl radical) + Brc1cc2cc[c]cc2o1 | 464.6 |
| C-H | Oc1c[c]c2cc(Br)oc2c1 + [H] (hydrogen atom) | 476.0 |
| C-H | Oc1[c]cc2cc(Br)oc2c1 + [H] (hydrogen atom) | 476.2 |
| C-H | Oc1[c]c2oc(Br)cc2cc1 + [H] (hydrogen atom) | 486.2 |
| C-H | Oc1ccc2[c]c(Br)oc2c1 + [H] (hydrogen atom) | 507.0 |

COP(C)(=O)OC[N+](=O)[O-]:

| bond | radicals formed | bond dissociation enthalpy (kJ/mol) |
| --- | --- | --- |
| C-N | [CH2]OP(C)(=O)OC + O=[N+][O-] | 253.1 |
| C-O | COP(C)([O])=O + [CH2][N+](=O)[O-] | 385.0 |
| C-O | [CH3] (methyl radical) + CP([O])(=O)OC[N+](=O)[O-] | 393.4 |
| C-P | CO[P](=O)OC[N+](=O)[O-] + [CH3] (methyl radical) | 402.4 |
| C-H | COP(C)(=O)O[CH][N+](=O)[O-] + [H] (hydrogen atom) | 407.7 |
| C-H | [CH2]OP(C)(=O)OC[N+](=O)[O-] + [H] (hydrogen atom) | 418.0 |
| C-H | [CH2]P(=O)(OC)OC[N+](=O)[O-] + [H] (hydrogen atom) | 434.9 |
| O-P | CO[P](C)=O + [O]C[N+](=O)[O-] | 465.4 |
| O-P | C[O] (methoxy radical) + C[P](=O)OC[N+](=O)[O-] | 467.5 |

C=CC=CC(=O)c1ccc(F)cc1:

| bond | radicals formed | bond dissociation enthalpy (kJ/mol) |
| --- | --- | --- |
| C-H | C=[C]C=CC(=O)c1ccc(F)cc1 + [H] (hydrogen atom) | 405.4 |
| C-C | [CH]=CC=C + O=[C]c1ccc(F)cc1 | 406.6 |
| C-C | C=CC=C[C]=O + Fc1cc[c]cc1 | 409.3 |
| C-H | C=C[C]=CC(=O)c1ccc(F)cc1 + [H] (hydrogen atom) | 428.5 |
| C-H | C=CC=[C]C(=O)c1ccc(F)cc1 + [H] (hydrogen atom) | 458.4 |
| C-H | C=CC=CC(=O)c1[c]cc(F)cc1 + [H] (hydrogen atom) | 465.2 |
| C-H | [CH]=CC=CC(=O)c1ccc(F)cc1 + [H] (hydrogen atom) | 471.0 |
| C-H | C=CC=CC(=O)c1c[c]c(F)cc1 + [H] (hydrogen atom) | 481.6 |
| C-C | [CH]=C (vinyl radical) + [CH]=CC(=O)c1ccc(F)cc1 | 491.5 |
| C-F | C=CC=CC(=O)c1cc[c]cc1 + [F] (fluorine atom) | 530.7 |

C=Cc1[nH]nnc1CO:

| bond | radicals formed | bond dissociation enthalpy (kJ/mol) |
| --- | --- | --- |
| C-O | [CH2]c1nn[nH]c1C=C + [OH] (hydroxyl radical) | 346.9 |
| C-H | C=Cc1[nH]nnc1[CH]O + [H] (hydrogen atom) | 347.5 |
| N-H | C=CC1=C(CO)N=N[N]1 + [H] (hydrogen atom) | 413.5 |
| C-H | C=[C]c1[nH]nnc1CO + [H] (hydrogen atom) | 441.5 |
| O-H | C=Cc1[nH]nnc1C[O] + [H] (hydrogen atom) | 445.5 |
| C-C | C=Cc1[c]nn[nH]1 + [CH2]O | 453.6 |
| C-H | [CH]=Cc1[nH]nnc1CO + [H] (hydrogen atom) | 467.2 |
| C-C | [CH]=C (vinyl radical) + OCc1[c][nH]nn1 | 528.9 |

COC(=O)OCc1cccs1:

| bond | radicals formed | bond dissociation enthalpy (kJ/mol) |
| --- | --- | --- |
| C-O | COC([O])=O + [CH2]c1cccs1 | 310.1 |
| C-H | COC(=O)O[CH]c1cccs1 + [H] (hydrogen atom) | 356.2 |
| C-O | [CH3] (methyl radical) + [O]C(=O)OCc1cccs1 | 369.0 |
| C-H | [CH2]OC(=O)OCc1cccs1 + [H] (hydrogen atom) | 417.9 |
| C-O | C[O] (methoxy radical) + O=[C]OCc1cccs1 | 427.8 |
| C-O | CO[C]=O + [O]Cc1cccs1 | 432.6 |
| C-C | [CH2]OC(=O)OC + [c]1cccs1 | 448.6 |
| C-H | COC(=O)OCc1c[c]cs1 + [H] (hydrogen atom) | 483.4 |
| C-H | COC(=O)OCc1[c]ccs1 + [H] (hydrogen atom) | 483.8 |
| C-H | COC(=O)OCc1cc[c]s1 + [H] (hydrogen atom) | 491.5 |